# Conformers (computed, gas phase, atoms numbered as in the SMILES, hydrogens last, machine-learned potential, ±0.4 kJ/mol)

## CO[C@H]1C[C@@H](C(=O)O)S[C@@H](CN)N1

{"conformer": "1", "shape": "C1-O2-C3-C4 169°; C4-C5-C6-O7 112°; C5-C6-O8-H21 179°; S9-C10-C11-N12 69°; C10-C11-N12-H25 168°; O2 on C3 equatorial; C6 on C5 equatorial; C11 on C10 equatorial", "delta_e_kj_per_mol": 0.00}
{"conformer": "2", "shape": "C1-O2-C3-C4 168°; C4-C5-C6-O7 12°; C5-C6-O8-H21 -179°; S9-C10-C11-N12 -169°; C10-C11-N12-H25 -178°; O2 on C3 equatorial; C6 on C5 equatorial; C11 on C10 equatorial", "delta_e_kj_per_mol": 0.85}
{"conformer": "3", "shape": "C1-O2-C3-C4 168°; C4-C5-C6-O7 112°; C5-C6-O8-H21 179°; S9-C10-C11-N12 -173°; C10-C11-N12-H25 -49°; O2 on C3 equatorial; C6 on C5 equatorial; C11 on C10 equatorial", "delta_e_kj_per_mol": 2.18}
{"conformer": "4", "shape": "C1-O2-C3-C4 168°; C4-C5-C6-O7 12°; C5-C6-O8-H21 -179°; S9-C10-C11-N12 -66°; C10-C11-N12-H25 -176°; O2 on C3 equatorial; C6 on C5 equatorial; C11 on C10 equatorial", "delta_e_kj_per_mol": 3.97}
{"conformer": "5", "shape": "C1-O2-C3-C4 168°; C4-C5-C6-O7 -119°; C5-C6-O8-H21 -180°; S9-C10-C11-N12 -61°; C10-C11-N12-H25 -59°; O2 on C3 equatorial; C6 on C5 equatorial; C11 on C10 equatorial", "delta_e_kj_per_mol": 5.72}

## CO[C@H]1C[C@H](C(=O)O[C@H]2CC[C@@H](C)C2)C[C@H](C(=O)OCB(O)O)O1

{"conformer": "1", "shape": "C1-O2-C3-C4 175°; C4-C5-C6-O7 -97°; C5-C6-O8-C9 -177°; C6-O8-C9-C10 78°; C15-C16-C17-O18 -117°; O2 on C3 axial; C6 on C5 equatorial; C17 on C16 equatorial", "delta_e_kj_per_mol": 0.00}
{"conformer": "2", "shape": "C1-O2-C3-C4 173°; C4-C5-C6-O7 -5°; C5-C6-O8-C9 179°; C6-O8-C9-C10 82°; C15-C16-C17-O18 78°; O2 on C3 axial; C6 on C5 equatorial; C17 on C16 equatorial; hydrogen bond O23-H···O18 1.92 Å", "delta_e_kj_per_mol": 3.25}
{"conformer": "3", "shape": "C1-O2-C3-C4 173°; C4-C5-C6-O7 -101°; C5-C6-O8-C9 -177°; C6-O8-C9-C10 81°; C15-C16-C17-O18 -110°; O2 on C3 axial; C6 on C5 equatorial; C17 on C16 equatorial; hydrogen bond O23-H···O18 1.94 Å", "delta_e_kj_per_mol": 3.54}
{"conformer": "4", "shape": "C1-O2-C3-C4 173°; C4-C5-C6-O7 -110°; C5-C6-O8-C9 -178°; C6-O8-C9-C10 165°; C15-C16-C17-O18 -95°; O2 on C3 axial; C6 on C5 equatorial; C17 on C16 equatorial", "delta_e_kj_per_mol": 9.61}
{"conformer": "5", "shape": "C1-O2-C3-C4 174°; C4-C5-C6-O7 -75°; C5-C6-O8-C9 -176°; C6-O8-C9-C10 -57°; C15-C16-C17-O18 -98°; O2 on C3 axial; C6 on C5 equatorial; C17 on C16 equatorial", "delta_e_kj_per_mol": 16.37}